Calculated geometry (gas phase, Å, at the energy minimum):

24
C7H13NO2S
H -1.753 -0.236 2.817
H -2.681 0.976 -0.240
C 0.177 0.621 -2.379
C 0.178 -0.602 2.004
S 1.907 0.255 -2.083
H 0.699 0.029 2.723
C -2.103 1.685 0.340
H 2.686 -1.722 -1.119
N 0.944 -0.572 0.773
H 1.298 -2.044 -2.175
H -0.229 -0.121 -3.065
O -0.037 -2.429 -0.087
H -2.152 2.725 0.051
H 1.538 0.217 0.542
C 0.764 -1.511 -0.175
H 0.142 1.608 -2.832
C 1.679 -1.399 -1.385
H 0.182 -1.624 2.379
C -1.267 -0.134 1.842
H -0.809 2.023 1.942
H -0.360 0.624 -1.433
C -1.371 1.284 1.379
H -1.783 -0.798 1.149
O 2.351 1.143 -0.970
SMILES: C=CCCNC(=O)C[S@@](C)=O

16
C5H8BrNO
H 1.408 -1.900 -0.219
H 1.697 1.500 -2.560
N -0.193 -0.634 0.166
H -2.355 1.337 1.372
O -0.008 0.464 2.147
C -0.682 0.035 1.226
C 1.224 -0.844 -0.013
C 1.189 0.936 -1.792
C 1.827 -0.006 -1.103
H 0.151 1.172 -1.603
H 1.698 -0.611 0.941
H 2.869 -0.213 -1.314
C -2.180 0.269 1.303
H -0.834 -0.912 -0.558
Br -3.249 -0.374 -0.187
H -2.561 -0.218 2.194
SMILES: C=CCNC(=O)CBr

17
C6H8N2O
H 0.453 -3.423 -0.877
N -0.413 2.439 -2.520
C -0.091 2.664 0.063
H 0.713 3.362 0.289
C -0.458 -3.108 -0.386
H 0.897 -0.916 1.540
H 0.191 0.355 -1.030
H 1.542 -1.475 -0.010
C -0.507 -1.978 0.316
C 0.664 -1.061 0.486
H -0.996 3.048 0.529
H -1.427 -1.672 0.799
C 0.251 1.341 0.752
H -1.321 -3.750 -0.482
O 0.391 1.331 1.960
N 0.386 0.263 -0.047
C -0.277 2.578 -1.381
SMILES: C=CCNC(=O)CC#N

21
C7H11NO2
H -1.967 -1.274 1.827
O -2.160 0.657 -0.525
C -1.616 -0.261 1.622
H -1.082 -0.606 -2.391
H 0.206 -1.250 0.188
H 0.290 1.447 -1.832
H 2.563 1.298 -2.729
H -0.566 -0.028 3.527
C -0.146 -0.708 -1.845
O 0.823 -0.675 2.083
C 0.725 0.488 -2.087
H 1.388 1.278 2.708
N -0.484 -0.865 -0.440
C 1.963 0.414 -2.572
H 0.773 1.146 0.980
H -2.400 0.430 1.927
H 2.406 -0.539 -2.833
H 0.355 -1.615 -2.179
C -1.447 -0.093 0.122
C -0.388 -0.004 2.458
C 0.765 0.760 1.992
SMILES: C=CCNC(=O)C[C@@H]1CO1

18
C6H9NO2
H 2.147 -1.679 1.402
H -2.031 2.816 -1.336
C 0.220 -1.036 0.791
H -1.245 3.893 -0.057
N -0.319 -0.404 -0.270
H 1.218 -2.900 0.601
H 0.235 -0.352 -1.112
H -2.042 0.431 -1.064
O -0.270 -1.026 1.908
C -1.506 0.420 -0.116
C -1.497 2.899 -0.398
C 2.297 -1.666 -0.707
C 1.489 -1.840 0.547
H -0.637 1.912 1.246
H -2.131 -0.059 0.635
H 3.263 -2.200 -0.694
C -1.172 1.819 0.308
O 1.982 -1.027 -1.684
SMILES: C=CCNC(=O)CC=O

22
C7H13NO
H 1.653 1.712 0.430
C -0.135 0.581 -0.867
H -3.918 -0.090 0.381
C -2.540 -0.004 -1.291
H -0.869 -1.372 -1.419
H 1.073 -1.021 -0.498
C -1.089 -0.322 -1.626
O -0.346 1.774 -0.732
H -2.252 0.247 0.838
H -3.190 -0.566 -1.962
C 2.009 0.687 0.347
H 1.398 0.067 2.369
C 3.422 -0.408 2.085
H 4.278 -0.397 1.422
H -2.727 -1.388 0.367
H -0.901 -0.153 -2.688
N 0.974 -0.031 -0.371
H 2.938 0.694 -0.227
C 2.249 0.088 1.697
H -2.710 1.055 -1.482
H 3.562 -0.825 3.071
C -2.880 -0.328 0.157
SMILES: C=CCNC(=O)CCC